Vibrations, calculated (isolated molecules, harmonic)

**CSCOC(=O)[C@H](N)CN, C5H12N2O2S**

Vibrational wavenumbers, cm⁻¹: 28, 52, 72, 76, 121, 159, 176, 205, 206, 269, 304, 353, 368, 386, 439, 531, 683, 724, 757, 778, 851, 879, 906, 930, 962, 980, 997, 1031, 1045, 1093, 1153, 1186, 1194, 1262, 1298, 1312, 1344, 1351, 1369, 1422, 1434, 1461, 1479, 1493, 1520, 1646, 1674, 1798, 2965, 3049, 3085, 3092, 3096, 3140, 3153, 3164, 3498, 3505, 3583, 3596
Zero-point energy: 482.6 kJ/mol
Entropy at 298.15 K (vibrations below 60 cm^-1 counted as 60): 465.9 J/(mol K)
Rotational constants (GHz): 2.331, 0.511, 0.476

**O=C(O)CCC(=O)F, C4H5FO3**

Vibrational wavenumbers, cm⁻¹: 42, 64, 82, 238, 276, 372, 508, 533, 540, 621, 648, 666, 828, 834, 974, 1003, 1082, 1144, 1174, 1227, 1271, 1328, 1408, 1442, 1456, 1465, 1821, 1896, 3072, 3078, 3122, 3132, 3770
Zero-point energy: 245.9 kJ/mol
Entropy at 298.15 K (vibrations below 60 cm^-1 counted as 60): 374.6 J/(mol K)
Rotational constants (GHz): 4.453, 1.163, 1.142

**CC(=O)c1ncccc1/N=C/c1ccnnn1, C11H9N5O**

Vibrational wavenumbers, cm⁻¹: 27, 42, 45, 66, 106, 123, 133, 181, 204, 241, 257, 335, 339, 363, 418, 457, 500, 540, 570, 578, 608, 616, 665, 682, 747, 780, 804, 823, 864, 873, 896, 953, 967, 976, 987, 999, 1013, 1017, 1044, 1078, 1090, 1104, 1146, 1152, 1213, 1250, 1266, 1301, 1321, 1333, 1361, 1398, 1436, 1465, 1473, 1474, 1482, 1579, 1605, 1615, 1621, 1695, 1750, 3058, 3081, 3132, 3171, 3183, 3191, 3202, 3212, 3226
Zero-point energy: 499.4 kJ/mol
Entropy at 298.15 K (vibrations below 60 cm^-1 counted as 60): 509.7 J/(mol K)
Rotational constants (GHz): 1.034, 0.245, 0.206